# Deprotonation enthalpies, computed (isolated molecules, 298.15 K, ±0.5 kcal/mol)

## CP(C)CC(=O)Cc1ccc(Cl)cc1

| ion formed | atom | deprotonation enthalpy (kcal/mol) |
| --- | --- | --- |
| CP(C)CC(=O)[CH-]c1ccc(Cl)cc1 | C | 341.1 |
| CP(C)[CH-]C(=O)Cc1ccc(Cl)cc1 | C | 347.7 |

## CS(=O)(=O)CC(=O)CC(=O)O

| ion formed | atom | deprotonation enthalpy (kcal/mol) |
| --- | --- | --- |
| CS(=O)(=O)[CH-]C(=O)CC(=O)O | C | 321.7 |
| CS(=O)(=O)CC(=O)CC(=O)[O-] | O | 327.7 |
| CS(=O)(=O)CC(=O)[CH-]C(=O)O | C | 327.7 |
| [CH2-]S(=O)(=O)CC(=O)CC(=O)O | C | 345.1 |

## CS(=O)(=O)CC(=O)CC(=O)OO

| ion formed | atom | deprotonation enthalpy (kcal/mol) |
| --- | --- | --- |
| CS(=O)(=O)CC(=O)[CH-]C(=O)OO | C | 320.2 |
| CS(=O)(=O)[CH-]C(=O)CC(=O)OO | C | 329.7 |
| CS(=O)(=O)CC(=O)CC(=O)O[O-] | O | 338.5 |
| [CH2-]S(=O)(=O)CC(=O)CC(=O)OO | C | 352.3 |

## CS(=O)(=O)CC(=O)CC(F)(F)F

| ion formed | atom | deprotonation enthalpy (kcal/mol) |
| --- | --- | --- |
| CS(=O)(=O)[CH-]C(=O)CC(F)(F)F | C | 330.6 |
| CS(=O)(=O)CC(=O)[CH-]C(F)(F)F | C | 333.9 |
| [CH2-]S(=O)(=O)CC(=O)CC(F)(F)F | C | 352.7 |

## CS(=O)(=O)CC(=O)CC(N)=O

| ion formed | atom | deprotonation enthalpy (kcal/mol) |
| --- | --- | --- |
| CS(=O)(=O)CC(=O)[CH-]C(N)=O | C | 327.2 |
| CS(=O)(=O)[CH-]C(=O)CC(N)=O | C | 327.8 |
| CS(=O)(=O)CC(=O)CC([NH-])=O | N | 343.3 |
| [CH2-]S(=O)(=O)CC(=O)CC(N)=O | C | 349.5 |

## CS(=O)(=O)CC(=O)CC1CC1

| ion formed | atom | deprotonation enthalpy (kcal/mol) |
| --- | --- | --- |
| CS(=O)(=O)[CH-]C(=O)CC1CC1 | C | 339.3 |
| CS(=O)(=O)CC(=O)[CH-]C1CC1 | C | 348.1 |
| [CH2-]S(=O)(=O)CC(=O)CC1CC1 | C | 359.5 |

## CS(=O)(=O)CC(=O)CC=O

| ion formed | atom | deprotonation enthalpy (kcal/mol) |
| --- | --- | --- |
| CS(=O)(=O)CC(=O)[CH-]C=O | C | 324.0 |
| CS(=O)(=O)[CH-]C(=O)CC=O | C | 332.2 |
| [CH2-]S(=O)(=O)CC(=O)CC=O | C | 353.8 |

## CS(=O)(=O)CC(=O)CCN

| ion formed | atom | deprotonation enthalpy (kcal/mol) |
| --- | --- | --- |
| CS(=O)(=O)[CH-]C(=O)CCN | C | 339.7 |
| CS(=O)(=O)CC(=O)[CH-]CN | C | 348.2 |
| [CH2-]S(=O)(=O)CC(=O)CCN | C | 361.5 |